Effects of one substituent, calculated (isolated molecules, 298.15 K, from a machine-learned potential, ±2 kJ/mol):

Bond dissociation enthalpy:

| substituent | molecule | product | bond dissociation enthalpy (kJ/mol) |
| --- | --- | --- | --- |
| cyclopropyl | COc1cccc(C(=O)CC2CC2)c1 | COc1c[c]ccc1 + O=[C]CC1CC1 | 411 |
| methyl | CCC(=O)c1cccc(OC)c1 | CC[C]=O + COc1c[c]ccc1 | 411 |
| H | COc1cccc(C(C)=O)c1 | COc1c[c]ccc1 + C[C]=O | 411 |
| chloro | COc1cccc(C(=O)CCl)c1 | COc1c[c]ccc1 + O=[C]CCl | 409 |
| mercapto | COc1cccc(C(=O)CS)c1 | COc1c[c]ccc1 + O=[C]CS | 411 |
| phenyl | COc1cccc(C(=O)Cc2ccccc2)c1 | COc1c[c]ccc1 + O=[C]Cc1ccccc1 | 413 |
| ethynyl | C#CCC(=O)c1cccc(OC)c1 | C#CC[C]=O + COc1c[c]ccc1 | 415 |
| methoxycarbonyl | COC(=O)CC(=O)c1cccc(OC)c1 | COC(=O)C[C]=O + COc1c[c]ccc1 | 416 |
| vinyl | C=CCC(=O)c1cccc(OC)c1 | C=CC[C]=O + COc1c[c]ccc1 | 411 |
| tert-butyl | COc1cccc(C(=O)CC(C)(C)C)c1 | COc1c[c]ccc1 + CC(C)(C)C[C]=O | 406 |
| amino | COc1cccc(C(=O)CN)c1 | COc1c[c]ccc1 + NC[C]=O | 410 |
| ethyl | CCCC(=O)c1cccc(OC)c1 | CCC[C]=O + COc1c[c]ccc1 | 411 |

| substituent | molecule | product | bond dissociation enthalpy (kJ/mol) |
| --- | --- | --- | --- |
| fluoro | COC(=O)CC(F)CO | COC(=O)C[CH]F + [CH2]O | 378 |
| H | COC(=O)CCCO | [CH2]CC(=O)OC + [CH2]O | 368 |
| carboxymethyl | COC(=O)CC(CO)CC(=O)O | COC(=O)C[CH]CC(=O)O + [CH2]O | 367 |
| allyl | C=CCC(CO)CC(=O)OC | C=CC[CH]CC(=O)OC + [CH2]O | 361 |
| 2-thienyl | COC(=O)CC(CO)c1cccs1 | COC(=O)C[CH]c1cccs1 + [CH2]O | 303 |
| trimethylsilyl | COC(=O)CC(CO)[Si](C)(C)C | COC(=O)C[CH][Si](C)(C)C + [CH2]O | 352 |

Deprotonation enthalpy:

| substituent | molecule | product | deprotonation enthalpy (kJ/mol) |
| --- | --- | --- | --- |
| dimethylamino | CN(C)C(O)C(=O)OC[N+](=O)[O-] | CN(C)C([O-])C(=O)OC[N+](=O)[O-] | 1478 |
| acetyl | CC(=O)C(O)C(=O)OC[N+](=O)[O-] | CC(=O)C([O-])C(=O)OC[N+](=O)[O-] | 1476 |
| cyclopropyl | O=C(OC[N+](=O)[O-])C(O)C1CC1 | O=C(OC[N+](=O)[O-])C([O-])C1CC1 | 1499 |
| trifluoromethyl | O=C(OC[N+](=O)[O-])C(O)C(F)(F)F | O=C(OC[N+](=O)[O-])C([O-])C(F)(F)F | 1426 |
| cyano | N#CC(O)C(=O)OC[N+](=O)[O-] | N#CC([O-])C(=O)OC[N+](=O)[O-] | 1410 |
| acetamido | CC(=O)NC(O)C(=O)OC[N+](=O)[O-] | CC(=O)NC([O-])C(=O)OC[N+](=O)[O-] | 1454 |
| vinyl | C=CC(O)C(=O)OC[N+](=O)[O-] | C=CC([O-])C(=O)OC[N+](=O)[O-] | 1496 |
| ethynyl | C#CC(O)C(=O)OC[N+](=O)[O-] | C#CC([O-])C(=O)OC[N+](=O)[O-] | 1452 |
| amino | NC(O)C(=O)OC[N+](=O)[O-] | NC([O-])C(=O)OC[N+](=O)[O-] | 1482 |
| benzyl | O=C(OC[N+](=O)[O-])C(O)Cc1ccccc1 | O=C(OC[N+](=O)[O-])C([O-])Cc1ccccc1 | 1484 |
| tert-butyl | CC(C)(C)C(O)C(=O)OC[N+](=O)[O-] | CC(C)(C)C([O-])C(=O)OC[N+](=O)[O-] | 1490 |
| phenyl | O=C(OC[N+](=O)[O-])C(O)c1ccccc1 | O=C(OC[N+](=O)[O-])C([O-])c1ccccc1 | 1486 |